## Calculated conformers (isolated molecules, atoms numbered as in the SMILES, hydrogens last, from a machine-learned potential, ±0.4 kJ/mol)

### O=C/C=C\[C@H](Cl)C=O

conformer,shape,relative energy (kJ/mol)
1,O1-C2-C3-C4 -6°; C3-C4-C5-Cl6 -161°; C4-C5-C7-O8 -1°,0.0
2,O1-C2-C3-C4 -9°; C3-C4-C5-Cl6 -123°; C4-C5-C7-O8 -8°,0.9
3,O1-C2-C3-C4 -180°; C3-C4-C5-Cl6 -104°; C4-C5-C7-O8 -9°,3.7
4,O1-C2-C3-C4 -180°; C3-C4-C5-Cl6 -126°; C4-C5-C7-O8 -113°,4.1
5,O1-C2-C3-C4 4°; C3-C4-C5-Cl6 75°; C4-C5-C7-O8 -49°,8.9

13
O=C/C=C\[C@H](Cl)C=O conformer 1, 0.0 kJ/mol
O -0.61 -0.05 -1.93
C -1.17 -0.92 -1.30
C -0.88 -1.24 0.11
C 0.11 -0.67 0.82
C 1.03 0.37 0.28
Cl 2.51 0.49 1.29
C 0.43 1.77 0.26
O -0.69 2.02 0.62
H -1.94 -1.55 -1.78
H -1.52 -1.97 0.58
H 0.24 -0.94 1.86
H 1.36 0.14 -0.73
H 1.12 2.55 -0.10

13
O=C/C=C\[C@H](Cl)C=O conformer 2, 0.9 kJ/mol
O 0.04 1.48 1.80
C -1.06 1.01 1.62
C -1.43 0.03 0.58
C -0.66 -0.36 -0.45
C 0.72 0.12 -0.73
Cl 0.78 0.83 -2.38
C 1.74 -1.01 -0.73
O 1.47 -2.13 -0.40
H -1.90 1.31 2.28
H -2.43 -0.38 0.66
H -1.05 -1.08 -1.15
H 1.04 0.89 -0.04
H 2.74 -0.72 -1.07

13
O=C/C=C\[C@H](Cl)C=O conformer 3, 3.7 kJ/mol
O -0.44 -1.58 -2.99
C -0.10 -1.06 -1.95
C -1.06 -0.75 -0.88
C -0.75 -0.18 0.30
C 0.61 0.26 0.72
Cl 1.31 -0.91 1.89
C 0.59 1.60 1.44
O -0.39 2.30 1.50
H 0.96 -0.81 -1.78
H -2.08 -1.04 -1.08
H -1.53 -0.02 1.03
H 1.32 0.32 -0.10
H 1.54 1.88 1.91

13
O=C/C=C\[C@H](Cl)C=O conformer 4, 4.1 kJ/mol
O 1.44 2.37 -1.89
C 1.11 1.42 -1.21
C -0.27 0.91 -1.21
C -0.72 -0.12 -0.48
C 0.08 -0.93 0.49
Cl -0.05 -2.66 0.06
C -0.49 -0.79 1.90
O 0.11 -0.23 2.78
H 1.85 0.92 -0.57
H -0.95 1.43 -1.86
H -1.76 -0.42 -0.56
H 1.14 -0.68 0.52
H -1.48 -1.23 2.04

### O=C/C=C/[C@H]([SiH3])C=O

conformer,shape,relative energy (kJ/mol)
1,O1-C2-C3-C4 -180°; C3-C4-C5-Si6 -88°; C4-C5-C7-O8 21°,0.0
2,O1-C2-C3-C4 -180°; C3-C4-C5-Si6 73°; C4-C5-C7-O8 -156°,7.1
3,O1-C2-C3-C4 -2°; C3-C4-C5-Si6 -91°; C4-C5-C7-O8 23°,10.8
4,O1-C2-C3-C4 1°; C3-C4-C5-Si6 91°; C4-C5-C7-O8 26°,11.4
5,O1-C2-C3-C4 0°; C3-C4-C5-Si6 -109°; C4-C5-C7-O8 109°,19.0

16
O=C/C=C/[C@H]([SiH3])C=O conformer 1, 0.0 kJ/mol
O -0.97 1.77 -3.48
C -0.21 1.32 -2.65
C -0.64 0.48 -1.52
C 0.27 0.03 -0.65
C -0.05 -0.81 0.54
Si -0.43 0.37 2.00
C 1.07 -1.71 0.96
O 2.23 -1.53 0.67
H 0.87 1.52 -2.70
H -1.69 0.26 -1.45
H 1.31 0.29 -0.77
H -0.96 -1.40 0.40
H -1.69 1.06 1.69
H -0.57 -0.42 3.24
H 0.68 1.32 2.12
H 0.78 -2.55 1.61

16
O=C/C=C/[C@H]([SiH3])C=O conformer 2, 7.1 kJ/mol
O -0.40 2.61 -2.78
C 0.33 1.99 -2.04
C -0.14 1.12 -0.96
C 0.74 0.47 -0.19
C 0.41 -0.44 0.94
Si -0.28 -2.07 0.25
C -0.61 0.12 1.91
O -0.70 -0.24 3.06
H 1.43 2.05 -2.15
H -1.22 1.03 -0.84
H 1.80 0.60 -0.41
H 1.29 -0.71 1.52
H -1.56 -1.77 -0.42
H -0.48 -3.03 1.35
H 0.69 -2.59 -0.74
H -1.29 0.88 1.50

16
O=C/C=C/[C@H]([SiH3])C=O conformer 3, 10.8 kJ/mol
O -0.72 1.31 -3.12
C 0.13 1.78 -2.40
C 0.38 1.34 -1.01
C -0.38 0.40 -0.43
C -0.17 -0.12 0.95
Si 0.99 -1.62 0.84
C -1.43 -0.57 1.63
O -2.43 -0.91 1.05
H 0.79 2.59 -2.76
H 1.19 1.82 -0.47
H -1.18 -0.05 -1.01
H 0.35 0.60 1.59
H 1.07 -2.28 2.16
H 0.46 -2.56 -0.17
H 2.32 -1.13 0.44
H -1.37 -0.62 2.73

16
O=C/C=C/[C@H]([SiH3])C=O conformer 4, 11.4 kJ/mol
O 3.23 0.51 -1.23
C 2.20 1.02 -1.61
C 0.90 0.87 -0.93
C 0.81 0.15 0.19
C -0.41 -0.13 1.00
Si -1.16 -1.75 0.33
C -1.51 0.89 1.01
O -1.72 1.71 0.14
H 2.20 1.65 -2.52
H 0.04 1.37 -1.37
H 1.73 -0.31 0.55
H -0.15 -0.36 2.03
H -1.58 -1.53 -1.06
H -2.31 -2.14 1.16
H -0.12 -2.79 0.40
H -2.16 0.83 1.90

### O=C/C=C\[C@H]([SiH3])C=O

conformer,shape,relative energy (kJ/mol)
1,O1-C2-C3-C4 5°; C3-C4-C5-Si6 -86°; C4-C5-C7-O8 18°,0.0
2,O1-C2-C3-C4 180°; C3-C4-C5-Si6 -86°; C4-C5-C7-O8 21°,7.0
3,O1-C2-C3-C4 179°; C3-C4-C5-Si6 74°; C4-C5-C7-O8 20°,15.9

16
O=C/C=C\[C@H]([SiH3])C=O conformer 1, 0.0 kJ/mol
O -2.01 0.14 -1.40
C -1.57 -0.97 -1.65
C -0.42 -1.59 -0.98
C 0.24 -1.06 0.07
C -0.03 0.25 0.72
Si 0.90 1.61 -0.24
C 0.42 0.30 2.15
O 1.23 -0.45 2.64
H -2.04 -1.58 -2.44
H -0.11 -2.55 -1.35
H 1.07 -1.61 0.49
H -1.08 0.55 0.64
H 0.41 1.65 -1.62
H 0.67 2.90 0.44
H 2.34 1.28 -0.20
H -0.01 1.12 2.74

16
O=C/C=C\[C@H]([SiH3])C=O conformer 2, 7.0 kJ/mol
O 3.49 -1.13 -0.02
C 2.38 -0.64 0.09
C 1.58 -0.20 -1.06
C 0.36 0.34 -0.97
C -0.44 0.57 0.28
Si -1.38 -1.03 0.69
C -1.45 1.66 0.12
O -1.89 2.05 -0.94
H 1.93 -0.51 1.09
H 2.05 -0.33 -2.02
H -0.15 0.62 -1.88
H 0.17 0.78 1.15
H -0.39 -2.04 1.10
H -2.11 -1.47 -0.51
H -2.33 -0.77 1.79
H -1.83 2.09 1.07

16
O=C/C=C\[C@H]([SiH3])C=O conformer 3, 15.9 kJ/mol
O 0.68 -0.25 -3.31
C 0.46 -0.22 -2.11
C -0.91 -0.15 -1.58
C -1.27 -0.13 -0.29
C -0.40 -0.23 0.93
Si 0.55 1.39 1.24
C 0.53 -1.41 1.02
O 0.90 -2.08 0.09
H 1.29 -0.23 -1.40
H -1.68 -0.09 -2.34
H -2.33 -0.04 -0.08
H -1.04 -0.30 1.82
H 1.46 1.65 0.11
H 1.31 1.26 2.49
H -0.45 2.46 1.36
H 0.88 -1.63 2.04

### O=CC/C=C\CCO

conformer,shape,relative energy (kJ/mol)
1,O1-C2-C3-C4 14°; C2-C3-C4-C5 -108°; C4-C5-C6-C7 91°; C5-C6-C7-O8 -67°; C6-C7-O8-H18 68°; hydrogen bond O8-H···O1 2.18 Å,0.0
2,O1-C2-C3-C4 -107°; C2-C3-C4-C5 -107°; C4-C5-C6-C7 106°; C5-C6-C7-O8 -61°; C6-C7-O8-H18 62°,8.6
3,O1-C2-C3-C4 121°; C2-C3-C4-C5 -89°; C4-C5-C6-C7 -102°; C5-C6-C7-O8 62°; C6-C7-O8-H18 -57°,9.9
4,O1-C2-C3-C4 15°; C2-C3-C4-C5 -95°; C4-C5-C6-C7 66°; C5-C6-C7-O8 47°; C6-C7-O8-H18 -80°; hydrogen bond O8-H···O1 2.20 Å,10.5
5,O1-C2-C3-C4 -115°; C2-C3-C4-C5 75°; C4-C5-C6-C7 -115°; C5-C6-C7-O8 -62°; C6-C7-O8-H18 178°,12.4

18
O=CC/C=C\CCO conformer 1, 0.0 kJ/mol
O -1.44 0.16 2.16
C -1.02 -0.95 1.96
C 0.23 -1.27 1.19
C 1.10 -0.07 0.96
C 1.29 0.56 -0.20
C 0.65 0.23 -1.51
C -0.65 1.03 -1.70
O -1.64 0.65 -0.77
H -1.58 -1.83 2.34
H 0.77 -2.04 1.74
H -0.09 -1.73 0.25
H 1.59 0.32 1.85
H 1.94 1.43 -0.19
H 0.40 -0.83 -1.58
H 1.33 0.47 -2.33
H -0.44 2.10 -1.63
H -1.06 0.83 -2.68
H -1.37 0.92 0.11

18
O=CC/C=C\CCO conformer 2, 8.6 kJ/mol
O 1.08 -1.62 3.07
C 0.59 -1.35 2.00
C 1.39 -1.00 0.76
C 1.28 0.47 0.49
C 0.58 1.05 -0.50
C -0.28 0.37 -1.51
C -1.76 0.59 -1.21
O -2.12 0.07 0.06
H -0.50 -1.32 1.87
H 2.43 -1.27 0.95
H 1.00 -1.58 -0.07
H 1.82 1.11 1.17
H 0.61 2.14 -0.55
H -0.09 -0.70 -1.54
H -0.07 0.77 -2.51
H -2.00 1.66 -1.27
H -2.37 0.07 -1.94
H -1.61 0.54 0.72

18
O=CC/C=C\CCO conformer 3, 9.9 kJ/mol
O -0.94 -1.19 -2.82
C 0.02 -0.48 -2.63
C 0.05 0.64 -1.62
C 1.16 0.39 -0.62
C 1.01 -0.30 0.52
C -0.27 -0.87 1.04
C -0.83 0.02 2.15
O -1.15 1.32 1.68
H 0.95 -0.65 -3.18
H 0.25 1.57 -2.16
H -0.92 0.71 -1.15
H 2.14 0.75 -0.88
H 1.89 -0.42 1.14
H -0.09 -1.86 1.45
H -1.01 -0.97 0.25
H -0.12 0.07 2.98
H -1.76 -0.40 2.53
H -0.35 1.69 1.30

18
O=CC/C=C\CCO conformer 4, 10.5 kJ/mol
O -0.90 -0.15 -2.13
C 0.29 0.05 -2.17
C 1.27 -0.36 -1.10
C 0.71 -1.35 -0.13
C 0.15 -1.06 1.05
C -0.02 0.31 1.64
C -0.99 1.20 0.85
O -2.20 0.55 0.53
H 0.73 0.58 -3.03
H 1.58 0.56 -0.60
H 2.16 -0.75 -1.60
H 0.72 -2.39 -0.45
H -0.26 -1.88 1.62
H 0.94 0.83 1.70
H -0.39 0.21 2.65
H -0.51 1.58 -0.06
H -1.25 2.07 1.46
H -2.02 -0.01 -0.23

### O=CC/C=C\CCl

conformer,shape,relative energy (kJ/mol)
1,O1-C2-C3-C4 -112°; C2-C3-C4-C5 81°; C4-C5-C6-Cl7 110°,0.0
2,O1-C2-C3-C4 120°; C2-C3-C4-C5 101°; C4-C5-C6-Cl7 -97°,0.1
3,O1-C2-C3-C4 6°; C2-C3-C4-C5 152°; C4-C5-C6-Cl7 -110°,0.5
4,O1-C2-C3-C4 -3°; C2-C3-C4-C5 115°; C4-C5-C6-Cl7 107°,0.8
5,O1-C2-C3-C4 -120°; C2-C3-C4-C5 70°; C4-C5-C6-Cl7 -119°,2.2

14
O=CC/C=C\CCl conformer 1, 0.0 kJ/mol
O -1.86 0.91 1.46
C -1.89 0.49 0.33
C -1.13 -0.73 -0.13
C -0.04 -0.32 -1.09
C 1.14 0.16 -0.71
C 1.57 0.36 0.70
Cl 2.85 -0.82 1.13
H -2.46 1.02 -0.45
H -0.74 -1.24 0.75
H -1.83 -1.40 -0.63
H -0.25 -0.41 -2.14
H 1.87 0.41 -1.47
H 0.76 0.23 1.41
H 2.01 1.35 0.85

14
O=CC/C=C\CCl conformer 2, 0.1 kJ/mol
O -2.57 -1.99 -0.26
C -1.65 -1.23 -0.46
C -1.17 -0.20 0.54
C 0.26 -0.48 0.90
C 1.33 0.16 0.42
C 1.29 1.32 -0.51
Cl 1.54 0.77 -2.21
H -1.09 -1.25 -1.41
H -1.82 -0.25 1.42
H -1.28 0.78 0.08
H 0.42 -1.31 1.57
H 2.31 -0.18 0.72
H 2.09 2.02 -0.31
H 0.35 1.85 -0.50

14
O=CC/C=C\CCl conformer 3, 0.5 kJ/mol
O 2.58 -1.48 -0.73
C 1.86 -1.56 0.24
C 0.78 -0.57 0.59
C 0.57 0.48 -0.46
C -0.58 1.11 -0.70
C -1.85 0.91 0.05
Cl -3.07 0.07 -0.97
H 1.98 -2.39 0.96
H 1.08 -0.13 1.55
H -0.13 -1.14 0.80
H 1.43 0.71 -1.06
H -0.62 1.83 -1.51
H -1.72 0.30 0.94
H -2.30 1.86 0.32

14
O=CC/C=C\CCl conformer 4, 0.8 kJ/mol
O 0.88 -0.40 2.60
C 0.45 -1.25 1.86
C -0.39 -0.97 0.64
C -0.72 0.47 0.45
C -0.32 1.25 -0.55
C 0.58 0.84 -1.67
Cl -0.35 0.67 -3.20
H 0.66 -2.32 2.05
H -1.31 -1.55 0.76
H 0.11 -1.41 -0.22
H -1.34 0.92 1.22
H -0.65 2.28 -0.58
H 1.34 1.58 -1.86
H 1.06 -0.12 -1.50

### O=CC/C=C/Cl

conformer,shape,relative energy (kJ/mol)
1,O1-C2-C3-C4 -2°; C2-C3-C4-C5 -127°,0.0
2,O1-C2-C3-C4 -130°; C2-C3-C4-C5 117°,1.9
3,O1-C2-C3-C4 0°; C2-C3-C4-C5 -2°,4.0
4,O1-C2-C3-C4 -118°; C2-C3-C4-C5 25°,4.3

11
O=CC/C=C/Cl conformer 1, 0.0 kJ/mol
O -0.84 -0.23 -2.18
C -1.04 -0.90 -1.19
C -0.59 -0.53 0.20
C 0.20 0.73 0.25
C 1.40 0.79 0.81
Cl 2.32 2.25 0.91
H -1.61 -1.84 -1.26
H -0.02 -1.38 0.60
H -1.49 -0.46 0.81
H -0.23 1.62 -0.19
H 1.90 -0.06 1.25

11
O=CC/C=C/Cl conformer 2, 1.9 kJ/mol
O -2.41 1.24 -0.05
C -1.77 0.22 -0.05
C -0.48 0.05 0.72
C 0.60 -0.52 -0.16
C 1.71 0.15 -0.44
Cl 2.95 -0.48 -1.46
H -2.10 -0.65 -0.63
H -0.68 -0.65 1.54
H -0.19 1.00 1.15
H 0.45 -1.50 -0.58
H 1.93 1.14 -0.05

11
O=CC/C=C/Cl conformer 3, 4.0 kJ/mol
O -1.20 -1.35 0.97
C -0.89 -0.25 1.35
C -0.02 0.73 0.62
C 0.57 0.37 -0.71
C 0.43 -0.78 -1.35
Cl 1.18 -1.03 -2.89
H -1.27 0.13 2.31
H 0.78 1.00 1.32
H -0.61 1.65 0.53
H 1.16 1.15 -1.18
H -0.12 -1.63 -0.98

11
O=CC/C=C/Cl conformer 4, 4.3 kJ/mol
O -1.09 0.40 -2.19
C -0.12 0.11 -1.53
C -0.12 -0.93 -0.44
C 0.23 -0.33 0.90
C 0.03 0.95 1.19
Cl 0.42 1.61 2.74
H 0.84 0.62 -1.71
H 0.64 -1.67 -0.70
H -1.08 -1.42 -0.42
H 0.65 -0.99 1.65
H -0.40 1.67 0.51